Calculated conformers of CC(C)c1cc(Br)cc(C(C)(C)C)c1 (isolated molecules, atoms numbered as in the SMILES, hydrogens last, machine-learned potential, ±0.4 kJ/mol):

conformer	shape	ΔE (kJ/mol)
1	C1-C2-C4-C5 62°; C8-C9-C10-C11 0°	0.00
2	C1-C2-C4-C5 -117°; C8-C9-C10-C11 0°	0.21